## Reaction enthalpies from bond strengths (computed, isolated molecules, 298.15 K, bond dissociation enthalpies in kJ/mol, machine-learned potential, ±2 kJ/mol)

CCC(Cl)OC(C)=O + hydrogen peroxide (OO) -> methanol (CO) + CC(=O)OC(Cl)CO; broken C-C in CCC(Cl)OC(C)=O 380.5, O-O in hydrogen peroxide (OO) 209.5; formed C-O in methanol (CO) 384.1, C-O in CC(=O)OC(Cl)CO 397.7; ΔH 590.0 - 781.8 = -191.8 kJ/mol

O=CCC=NCBr + methane (C) -> acetaldehyde (CC=O) + CC=NCBr; broken C-C in O=CCC=NCBr 296.7, C-H in methane (C) 438.0; formed C-C in acetaldehyde (CC=O) 353.0, C-H in CC=NCBr 379.5; ΔH 734.7 - 732.5 = 2.2 kJ/mol